Enthalpies of homolysis of Oc1ccc2ccc(C3CC3)cc2n1, computed (isolated molecules, 298.15 K, ±2 kJ/mol)

| bond | radicals formed | enthalpy of homolysis (kJ/mol) |
| --- | --- | --- |
| C-O | hydroxyl radical ([OH]) + [c]1ccc2ccc(C3CC3)cc2n1 | 481 |
| C-H | Oc1[c]cc2ccc(C3CC3)cc2n1 + hydrogen atom ([H]) | 480 |
| C-H | Oc1ccc2ccc(C3CC3)[c]c2n1 + hydrogen atom ([H]) | 479 |
| C-C | Oc1ccc2cc[c]cc2n1 + [CH]1CC1 | 473 |
| C-H | Oc1c[c]c2ccc(C3CC3)cc2n1 + hydrogen atom ([H]) | 472 |
| C-H | Oc1ccc2[c]cc(C3CC3)cc2n1 + hydrogen atom ([H]) | 472 |
| C-H | Oc1ccc2c[c]c(C3CC3)cc2n1 + hydrogen atom ([H]) | 471 |
| C-H | Oc1ccc2ccc(C3[CH]C3)cc2n1 + hydrogen atom ([H]) | 453 |
| C-H | Oc1ccc2ccc([C]3CC3)cc2n1 + hydrogen atom ([H]) | 406 |
| O-H | [O]c1ccc2ccc(C3CC3)cc2n1 + hydrogen atom ([H]) | 406 |